# Tautomeric equilibria, calculated (isolated molecules, 298.15 K, ±0.011 to 0.02 eV)

{"tautomer_a": "CC=C(O)NCN", "tautomer_b": "CCC(=O)NCN", "delta_h_a_to_b_ev": -1.041, "delta_g_a_to_b_ev": -1.069, "b_at_equilibrium": ">99"}
{"tautomer_a": "CCC(O)=NCN", "tautomer_b": "CCC(=O)NCN", "delta_h_a_to_b_ev": -0.527, "delta_g_a_to_b_ev": -0.556, "b_at_equilibrium": ">99"}
{"tautomer_a": "CC(O)=CP", "tautomer_b": "CC(=O)CP", "delta_h_a_to_b_ev": -0.317, "delta_g_a_to_b_ev": -0.348, "b_at_equilibrium": ">99"}
{"tautomer_a": "C=C(O)CP", "tautomer_b": "CC(=O)CP", "delta_h_a_to_b_ev": -0.523, "delta_g_a_to_b_ev": -0.546, "b_at_equilibrium": ">99"}
{"tautomer_a": "CN(C)c1csc(=S)[nH]1", "tautomer_b": "CN(C)c1csc(S)n1", "delta_h_a_to_b_ev": 0.028, "delta_g_a_to_b_ev": 0.000, "b_at_equilibrium": 50}
{"tautomer_a": "C=CC(C=CO)=C(O)O", "tautomer_b": "C=CC(CC=O)C(=O)O", "delta_h_a_to_b_ev": -1.110, "delta_g_a_to_b_ev": -1.122, "b_at_equilibrium": ">99"}
{"tautomer_a": "C=CC(C=CO)C(=O)O", "tautomer_b": "C=CC(CC=O)C(=O)O", "delta_h_a_to_b_ev": -0.326, "delta_g_a_to_b_ev": -0.358, "b_at_equilibrium": ">99"}
{"tautomer_a": "C=CC(CC=O)=C(O)O", "tautomer_b": "C=CC(CC=O)C(=O)O", "delta_h_a_to_b_ev": -0.717, "delta_g_a_to_b_ev": -0.760, "b_at_equilibrium": ">99"}
{"tautomer_a": "N#CC1CCC(=C(O)O)C1", "tautomer_b": "N#CC1CCC(C(=O)O)C1", "delta_h_a_to_b_ev": -1.040, "delta_g_a_to_b_ev": -1.005, "b_at_equilibrium": ">99"}
{"tautomer_a": "C=C(O)OC(C)CC=C(N)O", "tautomer_b": "CC(=O)OC(C)CCC(N)=O", "delta_h_a_to_b_ev": -2.170, "delta_g_a_to_b_ev": -2.190, "b_at_equilibrium": ">99"}
{"tautomer_a": "CC(=O)OC(C)CC=C(N)O", "tautomer_b": "CC(=O)OC(C)CCC(N)=O", "delta_h_a_to_b_ev": -0.989, "delta_g_a_to_b_ev": -0.992, "b_at_equilibrium": ">99"}
{"tautomer_a": "CC(=O)OC(C)CCC(=N)O", "tautomer_b": "CC(=O)OC(C)CCC(N)=O", "delta_h_a_to_b_ev": -0.607, "delta_g_a_to_b_ev": -0.574, "b_at_equilibrium": ">99"}
{"tautomer_a": "C=C(O)OC(C)CCC(N)=O", "tautomer_b": "CC(=O)OC(C)CCC(N)=O", "delta_h_a_to_b_ev": -1.126, "delta_g_a_to_b_ev": -1.165, "b_at_equilibrium": ">99"}
{"tautomer_a": "C=C(O)OCC(N)CS", "tautomer_b": "CC(=O)OCC(N)CS", "delta_h_a_to_b_ev": -1.068, "delta_g_a_to_b_ev": -1.142, "b_at_equilibrium": ">99"}
{"tautomer_a": "CC(O)=NCNC(O)=C=[N+]([O-])O", "tautomer_b": "CC(=O)NCNC(=O)C[N+](=O)[O-]", "delta_h_a_to_b_ev": -3.131, "delta_g_a_to_b_ev": -3.163, "b_at_equilibrium": ">99"}
{"tautomer_a": "CC(=O)NCNC(O)=C=[N+]([O-])O", "tautomer_b": "CC(=O)NCNC(=O)C[N+](=O)[O-]", "delta_h_a_to_b_ev": -2.182, "delta_g_a_to_b_ev": -2.204, "b_at_equilibrium": ">99"}
{"tautomer_a": "C=C(O)NCNC(=O)C[N+](=O)[O-]", "tautomer_b": "CC(=O)NCNC(=O)C[N+](=O)[O-]", "delta_h_a_to_b_ev": -1.147, "delta_g_a_to_b_ev": -1.188, "b_at_equilibrium": ">99"}
{"tautomer_a": "CC(=O)NCNC(=O)C=[N+]([O-])O", "tautomer_b": "CC(=O)NCNC(=O)C[N+](=O)[O-]", "delta_h_a_to_b_ev": -0.233, "delta_g_a_to_b_ev": -0.276, "b_at_equilibrium": ">99"}